Computed conformers of NN(B(O)OCO)[C@H]1C[C@@H]2CCC[C@H]2[C@H](OC(F)(F)F)[C@H]1[N+](=O)[O-] (gas phase, atoms numbered as in the SMILES, hydrogens last, from a machine-learned potential, ±0.004 eV):

conformer: shape | energy above the lowest (eV)
- 1: H25-N1-N2-B3 41°; N1-N2-B3-O4 9°; N2-B3-O4-H27 172°; N2-B3-O5-C6 157°; B3-O5-C6-O7 63°; N2 on C8 axial; C11 on C10 equatorial; C13 on C14 equatorial; O16 on C15 equatorial; N22 on C21 equatorial; hydrogen bond O4-H···O7 2.05 Å | 0.000
- 2: H25-N1-N2-B3 57°; N1-N2-B3-O4 9°; N2-B3-O4-H27 -167°; N2-B3-O5-C6 -171°; B3-O5-C6-O7 79°; N2 on C8 axial; C11 on C10 equatorial; C13 on C14 equatorial; O16 on C15 equatorial; N22 on C21 equatorial | 0.207